Relaxed molecules: calculated positions (Å); atoms in the order of the SMILES, hydrogens last

**O/N=C(\S)CCF**

Bonds of each atom but hydrogen, with their lengths:
O1: N2 1.40, H8 0.96
N2: O1 1.40, C3 1.28
C3: N2 1.28, S4 1.75, C5 1.50
S4: C3 1.75, H9 1.34
C5: C3 1.50, C6 1.52, H10 1.08, H11 1.09
C6: C5 1.52, F7 1.39, H12 1.09, H13 1.09
F7: C6 1.39

Angles: O1–N2–C3 112°, N2–C3–S4 127°, N2–C3–C5 117°, S4–C3–C5 116°, C3–C5–C6 111°, C5–C6–F7 109°

N2=C3 Z: O1 and S4 on the same side

atom  x (Å)  y (Å)  z (Å)
O1    1.53   1.54   -1.62
N2    0.75   0.40   -1.38
C3    0.64   0.14   -0.13
S4    1.34   1.05   1.19
C5    -0.20  -1.04  0.25
C6    -1.57  -0.60  0.75
F7    -2.28  -1.72  1.15
H8    1.53   1.58   -2.58
H9    1.91   1.98   0.42
H10   0.29   -1.61  1.03
H11   -0.32  -1.68  -0.62
H12   -2.13  -0.11  -0.05
H13   -1.49  0.07   1.60

**C/C(=C/[Si](C)(C)C)c1cccs1**

Bonds of each atom but hydrogen, with their lengths:
C1: C2 1.50, H13 1.09, H14 1.10, H15 1.09
C2: C1 1.50, C3 1.35, C8 1.48
C3: C2 1.35, Si4 1.87, H16 1.09
Si4: C3 1.87, C5 1.87, C6 1.87, C7 1.86
C5: Si4 1.87, H17 1.08, H18 1.09, H19 1.10
C6: Si4 1.87, H20 1.09, H21 1.09, H22 1.09
C7: Si4 1.86, H23 1.09, H24 1.09, H25 1.09
C8: C2 1.48, C9 1.37, S12 1.72
C9: C8 1.37, C10 1.42, H26 1.08
C10: C9 1.42, C11 1.37, H27 1.09
C11: C10 1.37, S12 1.71, H28 1.07
S12: C8 1.72, C11 1.71

Angles: C1–C2–C3 123°, C1–C2–C8 116°, C3–C2–C8 121°, C2–C3–Si4 130°, C3–Si4–C5 112°, C3–Si4–C6 112°, C3–Si4–C7 105°, C5–Si4–C6 110°, C5–Si4–C7 108°, C6–Si4–C7 109°, C2–C8–C9 128°, C2–C8–S12 122°, C9–C8–S12 110°, C8–C9–C10 113°, C9–C10–C11 113°, C10–C11–S12 111°, C8–S12–C11 93°

C2=C3 Z: C8 and Si4 on the same side

atom  x (Å)  y (Å)  z (Å)
C1    -2.16  -2.29  0.60
C2    -1.13  -1.24  0.30
C3    -0.14  -0.91  1.15
Si4   1.09   0.50   1.06
C5    2.64   0.03   0.13
C6    0.33   2.03   0.31
C7    1.55   0.85   2.83
C8    -1.25  -0.59  -1.02
C9    -0.32  -0.55  -2.03
C10   -0.76  0.18   -3.16
C11   -2.02  0.69   -3.00
S12   -2.67  0.27   -1.48
H13   -3.16  -1.86  0.58
H14   -1.99  -2.73  1.59
H15   -2.14  -3.08  -0.15
H16   -0.11  -1.50  2.07
H17   2.46   -0.10  -0.93
H18   3.40   0.80   0.25
H19   3.06   -0.91  0.51
H20   1.02   2.87   0.41
H21   -0.60  2.30   0.82
H22   0.10   1.91   -0.75
H23   0.68   1.12   3.43
H24   2.26   1.68   2.90
H25   2.01   -0.02  3.30
H26   0.63   -1.06  -1.95
H27   -0.17  0.32   -4.06
H28   -2.59  1.28   -3.69